Conformers (calculated, gas phase, atoms numbered as in the SMILES, hydrogens last, ±0.1 kcal/mol)

**O=C(CC1CCC1)/N=C\Br**

| conformer | shape | relative energy (kcal/mol) |
| --- | --- | --- |
| 1 | O1-C2-C3-C4 -12°; C2-C3-C4-C5 -173°; O1-C2-N8-C9 91° | 0.00 |
| 2 | O1-C2-C3-C4 -7°; C2-C3-C4-C5 -173°; O1-C2-N8-C9 92° | 0.02 |
| 3 | O1-C2-C3-C4 3°; C2-C3-C4-C5 174°; O1-C2-N8-C9 89° | 0.25 |
| 4 | O1-C2-C3-C4 10°; C2-C3-C4-C5 73°; O1-C2-N8-C9 -92° | 0.65 |
| 5 | O1-C2-C3-C4 -116°; C2-C3-C4-C5 -76°; O1-C2-N8-C9 74° | 1.00 |

**C=CCNCC=C**

| conformer | shape | relative energy (kcal/mol) |
| --- | --- | --- |
| 1 | C1-C2-C3-N4 -123°; C2-C3-N4-C5 -180°; C3-N4-C5-C6 179°; N4-C5-C6-C7 122° | 0.00 |
| 2 | C1-C2-C3-N4 -125°; C2-C3-N4-C5 74°; C3-N4-C5-C6 179°; N4-C5-C6-C7 -120° | 0.13 |
| 3 | C1-C2-C3-N4 -123°; C2-C3-N4-C5 180°; C3-N4-C5-C6 -180°; N4-C5-C6-C7 -6° | 0.34 |
| 4 | C1-C2-C3-N4 -114°; C2-C3-N4-C5 62°; C3-N4-C5-C6 72°; N4-C5-C6-C7 -124° | 0.43 |
| 5 | C1-C2-C3-N4 -122°; C2-C3-N4-C5 -178°; C3-N4-C5-C6 -61°; N4-C5-C6-C7 117° | 0.62 |